# Conformers (computed, gas phase, atoms numbered as in the SMILES, hydrogens last, from a machine-learned potential, ±0.004 eV)

## COc1ccc(CC(=O)/N=C/N)cc1

conformer: shape, energy above the lowest (eV)
1: C1-O2-C3-C4 0°; C5-C6-C7-C8 -87°; C6-C7-C8-O9 104°; C7-C8-N10-C11 159°; N10-C11-N12-H23 175°, 0.000
2: C1-O2-C3-C4 -179°; C5-C6-C7-C8 98°; C6-C7-C8-O9 109°; C7-C8-N10-C11 159°; N10-C11-N12-H23 2°, 0.001
3: C1-O2-C3-C4 -179°; C5-C6-C7-C8 73°; C6-C7-C8-O9 -102°; C7-C8-N10-C11 -157°; N10-C11-N12-H23 0°, 0.004
4: C1-O2-C3-C4 0°; C5-C6-C7-C8 104°; C6-C7-C8-O9 106°; C7-C8-N10-C11 155°; N10-C11-N12-H23 2°, 0.004

## CSC/C([SiH3])=N/O

1: C1-S2-C3-C4 -69°; S2-C3-C4-Si5 -65°; C4-N6-O7-H16 -179°, 0.000
2: C1-S2-C3-C4 -158°; S2-C3-C4-Si5 68°; C4-N6-O7-H16 180°, 0.103
3: C1-S2-C3-C4 -73°; S2-C3-C4-Si5 85°; C4-N6-O7-H16 179°, 0.141

16
CSC/C([SiH3])=N/O conformer 1, 0.000 eV
C -0.5922 1.1549 2.0362
S 0.9934 1.4060 1.2220
C 0.4452 1.3006 -0.5024
C 0.0274 -0.1010 -0.8212
Si 1.2724 -1.5221 -0.8002
N -1.2276 -0.2742 -1.0136
O -1.5065 -1.6376 -1.2271
H -1.2730 1.9722 1.8094
H -1.0385 0.2096 1.7363
H -0.3951 1.1365 3.1051
H -0.3716 1.9992 -0.6804
H 1.3075 1.5984 -1.0974
H 1.1915 -2.2729 -2.0639
H 2.6089 -0.9122 -0.6762
H 1.0139 -2.4139 0.3416
H -2.4558 -1.6436 -1.3682

16
CSC/C([SiH3])=N/O conformer 2, 0.103 eV
C -0.3607 -0.6562 2.9355
S 0.4398 -1.0059 1.3612
C 0.2820 0.6274 0.5869
C 0.3973 0.4439 -0.8956
Si -0.9411 -0.4496 -1.8854
N 1.4733 0.8957 -1.4239
O 1.4886 0.6311 -2.8030
H -1.3885 -0.3344 2.7813
H 0.1885 0.1015 3.4897
H -0.3597 -1.5820 3.5047
H -0.7044 1.0191 0.8409
H 1.0528 1.3057 0.9487
H -2.0717 -0.6676 -0.9638
H -0.4414 -1.7385 -2.3885
H -1.3795 0.4018 -3.0035
H 2.3249 1.0080 -3.0853

16
CSC/C([SiH3])=N/O conformer 3, 0.141 eV
C 0.0491 0.5715 -2.3589
S -1.3542 -0.3997 -1.7845
C -1.4863 0.1590 -0.0661
C -0.3967 -0.3581 0.8303
Si 1.2944 0.4616 1.0161
N -0.7053 -1.4056 1.5013
O 0.3880 -1.8353 2.2707
H 0.9861 0.2383 -1.9175
H 0.1022 0.4228 -3.4349
H -0.1030 1.6297 -2.1554
H -2.4447 -0.2266 0.2786
H -1.5221 1.2484 -0.0554
H 1.5753 0.7314 2.4341
H 2.3506 -0.3779 0.4250
H 1.2268 1.7414 0.2833
H 0.0397 -2.6007 2.7334

## CC/C=C(/c1ccc(F)cc1)C1CC1

1: C1-C2-C3-C4 -120°; C3-C4-C5-C6 -35°; C3-C4-C12-C13 65°, 0.000
2: C1-C2-C3-C4 120°; C3-C4-C5-C6 145°; C3-C4-C12-C13 63°, 0.009
3: C1-C2-C3-C4 113°; C3-C4-C5-C6 142°; C3-C4-C12-C13 138°, 0.011